## Calculated deprotonation enthalpies (gas phase, 298.15 K, ±0.02 eV)

### CC(=O)C(C)=NO

| ion formed | atom | deprotonation enthalpy (eV) |
| --- | --- | --- |
| CC(=O)C(C)=N[O-] | O | 14.928 |
| [CH2-]C(=O)C(C)=NO | C | 15.757 |

### C=C(C)C=NOC(C)=O

| ion formed | atom | deprotonation enthalpy (eV) |
| --- | --- | --- |
| C=C(C)C=NOC([CH2-])=O | C | 15.854 |

### CC=CCNC(C)=O

| ion formed | atom | deprotonation enthalpy (eV) |
| --- | --- | --- |
| CC=CC[N-]C(C)=O | N | 15.579 |
| [CH2-]C(=O)NCC=CC | C | 16.316 |

### COCCC(=N)N

| ion formed | atom | deprotonation enthalpy (eV) |
| --- | --- | --- |
| COCCC(=N)[NH-] | N | 15.820 |

### COC1(F)Cc2nnsc2C(NCC2CCc3nc[nH]c32)C1

| ion formed | atom | deprotonation enthalpy (eV) |
| --- | --- | --- |
| COC1(F)Cc2nnsc2C(NCC2CCc3nc[n-]c32)C1 | N | 14.633 |
| COC1(F)Cc2nnsc2C([N-]CC2CCc3nc[nH]c32)C1 | N | 15.496 |

### NCC(=O)CS

| ion formed | atom | deprotonation enthalpy (eV) |
| --- | --- | --- |
| NCC(=O)C[S-] | S | 14.772 |
| NCC(=O)[CH-]S | C | 15.303 |
| N[CH-]C(=O)CS | C | 15.408 |
| [NH-]CC(=O)CS | N | 16.391 |